## Calculated conformers (isolated molecules, atoms numbered as in the SMILES, hydrogens last, ±0.1 kcal/mol)

### C=C[C@H](S/C=C/C(C)C)C(C)(C)C

| conformer | shape | energy above the lowest (kcal/mol) |
| --- | --- | --- |
| 1 | C1-C2-C3-S4 -112°; C2-C3-S4-C5 68°; C3-S4-C5-C6 142°; C5-C6-C7-C8 2°; C2-C3-C10-C11 -172° | 0.00 |
| 2 | C1-C2-C3-S4 -112°; C2-C3-S4-C5 69°; C3-S4-C5-C6 -141°; C5-C6-C7-C8 115°; C2-C3-C10-C11 -175° | 0.08 |
| 3 | C1-C2-C3-S4 -110°; C2-C3-S4-C5 71°; C3-S4-C5-C6 -127°; C5-C6-C7-C8 -123°; C2-C3-C10-C11 65° | 0.36 |
| 4 | C1-C2-C3-S4 -121°; C2-C3-S4-C5 143°; C3-S4-C5-C6 149°; C5-C6-C7-C8 -113°; C2-C3-C10-C11 179° | 1.49 |

### C=C[C@H](S/C=C\C(C)C)C(C)(C)C

| conformer | shape | energy above the lowest (kcal/mol) |
| --- | --- | --- |
| 1 | C1-C2-C3-S4 -115°; C2-C3-S4-C5 68°; C3-S4-C5-C6 178°; C5-C6-C7-C8 -115°; C2-C3-C10-C11 -56° | 0.00 |
| 2 | C1-C2-C3-S4 -113°; C2-C3-S4-C5 68°; C3-S4-C5-C6 -151°; C5-C6-C7-C8 124°; C2-C3-C10-C11 -173° | 0.10 |
| 3 | C1-C2-C3-S4 -122°; C2-C3-S4-C5 141°; C3-S4-C5-C6 151°; C5-C6-C7-C8 -137°; C2-C3-C10-C11 58° | 1.24 |
| 4 | C1-C2-C3-S4 14°; C2-C3-S4-C5 67°; C3-S4-C5-C6 -178°; C5-C6-C7-C8 115°; C2-C3-C10-C11 68° | 1.48 |
| 5 | C1-C2-C3-S4 15°; C2-C3-S4-C5 71°; C3-S4-C5-C6 162°; C5-C6-C7-C8 -122°; C2-C3-C10-C11 70° | 1.49 |

### C[P@](CCc1cc2ccccc2cn1)[C@H]1CSc2oncc21

| conformer | shape | energy above the lowest (kcal/mol) |
| --- | --- | --- |
| 1 | C1-P2-C3-C4 172°; P2-C3-C4-C5 63°; C3-C4-C5-C6 -115°; C1-P2-C15-C16 -73° | 0.00 |
| 2 | C1-P2-C3-C4 174°; P2-C3-C4-C5 79°; C3-C4-C5-C6 -131°; C1-P2-C15-C16 64° | 0.60 |
| 3 | C1-P2-C3-C4 85°; P2-C3-C4-C5 -68°; C3-C4-C5-C6 119°; C1-P2-C15-C16 -78° | 2.68 |
| 4 | C1-P2-C3-C4 -164°; P2-C3-C4-C5 -51°; C3-C4-C5-C6 -87°; C1-P2-C15-C16 -73° | 2.73 |
| 5 | C1-P2-C3-C4 83°; P2-C3-C4-C5 69°; C3-C4-C5-C6 -120°; C1-P2-C15-C16 -72° | 3.44 |

### C[P@](CCc1cc2ccccc2cn1)[C@@H]1CSc2oncc21

| conformer | shape | energy above the lowest (kcal/mol) |
| --- | --- | --- |
| 1 | C1-P2-C3-C4 -49°; P2-C3-C4-C5 -170°; C3-C4-C5-C6 -108°; C1-P2-C15-C16 -81° | 0.00 |
| 2 | C1-P2-C3-C4 -46°; P2-C3-C4-C5 -168°; C3-C4-C5-C6 -103°; C1-P2-C15-C16 -82° | 0.02 |
| 3 | C1-P2-C3-C4 81°; P2-C3-C4-C5 65°; C3-C4-C5-C6 -123°; C1-P2-C15-C16 178° | 1.37 |
| 4 | C1-P2-C3-C4 76°; P2-C3-C4-C5 -177°; C3-C4-C5-C6 -109°; C1-P2-C15-C16 -77° | 1.51 |
| 5 | C1-P2-C3-C4 75°; P2-C3-C4-C5 -178°; C3-C4-C5-C6 -111°; C1-P2-C15-C16 46° | 1.60 |

### COC(=S)C[S@](C)=O

| conformer | shape | energy above the lowest (kcal/mol) |
| --- | --- | --- |
| 1 | C1-O2-C3-S4 4°; O2-C3-C5-S6 84°; C3-C5-S6-C7 67° | 0.00 |
| 2 | C1-O2-C3-S4 -1°; O2-C3-C5-S6 -68°; C3-C5-S6-C7 -68° | 0.08 |
| 3 | C1-O2-C3-S4 -2°; O2-C3-C5-S6 -101°; C3-C5-S6-C7 175° | 0.82 |
| 4 | C1-O2-C3-S4 2°; O2-C3-C5-S6 62°; C3-C5-S6-C7 173° | 1.33 |
| 5 | C1-O2-C3-S4 0°; O2-C3-C5-S6 -86°; C3-C5-S6-C7 69° | 1.63 |

### NC/C(=N\O)c1nc(NC(=O)c2nnns2)nnc1N

| conformer | shape | energy above the lowest (kcal/mol) |
| --- | --- | --- |
| 1 | H21-N1-C2-C3 -66°; N1-C2-C3-N4 -110°; C3-N4-O5-H25 179°; C2-C3-C6-N7 -1°; N7-C8-N9-C10 -31°; hydrogen bond N20-H···N4 2.02 Å | 0.00 |
| 2 | H21-N1-C2-C3 -85°; N1-C2-C3-N4 -116°; C3-N4-O5-H25 179°; C2-C3-C6-N7 2°; N7-C8-N9-C10 -22°; hydrogen bond N20-H···N4 2.03 Å | 0.03 |
| 3 | H21-N1-C2-C3 172°; N1-C2-C3-N4 -51°; C3-N4-O5-H25 24°; C2-C3-C6-N7 -5°; N7-C8-N9-C10 -23°; hydrogen bond O5-H···N1 1.76 Å; hydrogen bond N20-H···N4 1.98 Å | 1.82 |
| 4 | H21-N1-C2-C3 78°; N1-C2-C3-N4 -74°; C3-N4-O5-H25 -179°; C2-C3-C6-N7 5°; N7-C8-N9-C10 3°; hydrogen bond N20-H···N4 2.02 Å | 1.89 |
| 5 | H21-N1-C2-C3 -72°; N1-C2-C3-N4 -43°; C3-N4-O5-H25 18°; C2-C3-C6-N7 -11°; N7-C8-N9-C10 22°; hydrogen bond O5-H···N1 1.74 Å; hydrogen bond N20-H···N4 1.98 Å | 3.33 |